Proton affinities of CSc1cnc(SC)o1, computed (gas phase, 298.15 K, ±2 kJ/mol)

| ion formed | atom | proton affinity (kJ/mol) |
| --- | --- | --- |
| CSc1c[nH+]c(SC)o1 | N | 917 |
| CSc1ncc([SH+]C)o1 | S | 798 |
| CSc1cnc([SH+]C)o1 | S | 788 |